Geometry and vibrations (calculated, isolated molecules, Å, at the energy minimum)

CC(C)(C)CNC(=O)[C@H](N)c1ccccc1, C13H20N2O

36
CC(C)(C)CNC(=O)[C@H](N)c1ccccc1 C13H20N2O
H 2.060 -0.139 0.618
N 0.050 -1.760 -2.613
C -0.281 3.251 -2.084
C -1.201 -1.326 -0.531
H 1.305 -1.796 3.908
H -0.226 -2.729 -2.706
H -2.825 1.015 -1.903
H -0.097 4.316 -2.081
C -1.037 -0.989 -2.017
C -0.756 0.497 -2.094
H 0.747 -1.793 -0.517
C 0.047 -1.853 1.511
H 2.509 0.484 2.200
H 0.246 -1.415 -3.544
H 2.706 -1.235 1.851
C 0.546 0.988 -2.183
H -0.304 -1.089 4.092
C 0.650 -0.620 2.201
C 2.064 -0.368 1.685
C -0.217 0.609 1.944
H 0.659 -2.729 1.738
H -0.958 -2.029 1.892
O -2.274 -1.173 0.029
H 1.794 2.730 -2.252
C 0.697 -0.914 3.698
H 1.130 -0.071 4.237
H 1.375 0.297 -2.247
C 0.781 2.360 -2.182
C -1.581 2.765 -1.990
H 0.189 1.470 2.478
C -1.817 1.396 -1.995
H -2.014 -1.179 -2.468
H -1.241 0.443 2.279
H -2.412 3.452 -1.911
H -0.249 0.859 0.883
N -0.064 -1.724 0.075

Harmonic vibrations (cm^-1): 24, 36, 40, 68, 94, 106, 200, 219, 227, 238, 248, 278, 279, 286, 307, 345, 368, 378, 403, 410, 418, 477, 501, 527, 606, 625, 631, 688, 709, 734, 757, 780, 843, 854, 864, 921, 930, 947, 952, 955, 961, 977, 993, 1007, 1018, 1049, 1053, 1082, 1091, 1110, 1120, 1165, 1175, 1199, 1224, 1246, 1253, 1283, 1294, 1324, 1339, 1348, 1354, 1384, 1390, 1401, 1404, 1432, 1479, 1483, 1487, 1491, 1493, 1511, 1514, 1525, 1530, 1566, 1632, 1650, 1657, 1746, 3019, 3023, 3029, 3040, 3041, 3094, 3098, 3100, 3103, 3106, 3109, 3116, 3179, 3185, 3193, 3200, 3208, 3501, 3587, 3602
Zero-point energy: 197.6 kcal/mol
Entropy at 298.15 K (vibrations below 60 cm^-1 counted as 60): 535.2 J/(mol K)
Rotational constants (GHz): 0.750, 0.377, 0.324

CC(=O)c1cc(Cl)n[nH]1, C5H5ClN2O

14
CC(=O)c1cc(Cl)n[nH]1 C5H5ClN2O
N -2.097 1.422 0.398
C -0.141 0.342 0.172
N -0.788 1.424 0.658
H 1.518 -1.919 0.211
C 1.974 -1.018 -0.200
H -0.364 2.181 1.166
C -1.098 -0.434 -0.456
H -0.970 -1.373 -0.963
Cl -3.841 -0.137 -0.827
C -2.284 0.293 -0.277
O 1.915 1.058 0.988
H 1.833 -1.042 -1.280
C 1.311 0.200 0.375
H 3.032 -0.997 0.036

Harmonic vibrations (cm^-1): 73, 109, 126, 136, 295, 309, 341, 462, 541, 566, 617, 648, 678, 706, 818, 964, 979, 1023, 1049, 1097, 1189, 1212, 1324, 1381, 1405, 1432, 1475, 1483, 1487, 1584, 1743, 3050, 3122, 3171, 3283, 3657
Zero-point energy: 62.2 kcal/mol
Entropy at 298.15 K (vibrations below 60 cm^-1 counted as 60): 383.8 J/(mol K)
Rotational constants (GHz): 4.091, 0.727, 0.620